## Effects of one substituent (calculated, isolated molecules, 298.15 K, ±0.03 eV)

### Bond dissociation enthalpy

| substituent | molecule | product | bond dissociation enthalpy (eV) |
| --- | --- | --- | --- |
| 2-thienyl | CC(=O)CC(=O)CC(O)c1cccs1 | CC(=O)CC(=O)C[CH]c1cccs1 + [OH] | 3.497 |
| phenyl | CC(=O)CC(=O)CC(O)c1ccccc1 | CC(=O)CC(=O)C[CH]c1ccccc1 + [OH] | 3.695 |
| 4-fluorophenyl | CC(=O)CC(=O)CC(O)c1ccc(F)cc1 | CC(=O)CC(=O)C[CH]c1ccc(F)cc1 + [OH] | 3.697 |
| H | CC(=O)CC(=O)CCO | [CH2]CC(=O)CC(C)=O + [OH] | 4.150 |
| fluoromethyl | CC(=O)CC(=O)CC(O)CF | CC(=O)CC(=O)C[CH]CF + [OH] | 4.172 |

| substituent | molecule | product | bond dissociation enthalpy (eV) |
| --- | --- | --- | --- |
| cyclopropyl | Sc1ccc(C2CC2)s1 | Sc1c[c]c(C2CC2)s1 + [H] | 4.988 |
| mercapto | Sc1ccc(S)s1 | Sc1[c]cc(S)s1 + [H] | 5.033 |
| bromo | Sc1ccc(Br)s1 | Sc1c[c]c(Br)s1 + [H] | 5.060 |
| trifluoromethyl | FC(F)(F)c1ccc(S)s1 | FC(F)(F)c1[c]cc(S)s1 + [H] | 5.066 |
| methylsulfonyl | CS(=O)(=O)c1ccc(S)s1 | CS(=O)(=O)c1[c]cc(S)s1 + [H] | 5.079 |

### Proton affinity

| substituent | molecule | product | proton affinity (eV) |
| --- | --- | --- | --- |
| hydroxy | COC(O)(CS(C)(=O)=O)OC | COC(O)(CS(C)(=O)=O)[OH+]C | 8.761 |
| H | COC(CS(C)(=O)=O)OC | COC(CS(C)(=O)=O)[OH+]C | 8.818 |
| fluoromethyl | COC(CF)(CS(C)(=O)=O)OC | COC(CF)(CS(C)(=O)=O)[OH+]C | 8.835 |
| allyl | C=CCC(CS(C)(=O)=O)(OC)OC | C=CCC(CS(C)(=O)=O)(OC)[OH+]C | 8.864 |
| 2-furyl | COC(CS(C)(=O)=O)(OC)c1ccco1 | COC(CS(C)(=O)=O)([OH+]C)c1ccco1 | 9.081 |